Computed geometry (isolated molecules, Å, at the energy minimum)

45
C19H21NO4
H -0.404 2.172 3.261
C 4.334 -3.638 -3.781
C 3.188 -2.754 -1.845
C -2.442 2.925 1.395
C 2.404 -2.219 -4.069
H -0.346 -1.790 2.647
C 1.093 -0.366 -0.044
H 4.906 -4.024 -1.750
H -0.370 2.698 0.789
H 1.686 -1.708 -4.694
C -1.849 1.248 0.152
C -3.390 2.451 2.484
O 1.274 -1.301 -2.230
H 5.129 -4.233 -4.205
H 3.516 -3.068 -5.684
H -3.903 2.186 -0.134
H -2.533 3.103 -0.796
H 3.095 -2.660 -0.773
C -1.140 2.071 1.254
H -3.539 1.375 2.403
H 1.133 0.306 3.198
C 4.208 -3.520 -2.403
C 0.019 -1.649 1.637
O 0.050 -3.586 -1.290
H -2.958 2.659 3.467
C 0.756 0.681 2.246
H 1.494 1.393 1.872
O -2.716 5.138 2.296
H -2.325 0.359 0.566
H -0.403 -4.268 -0.782
C 2.292 -2.111 -2.689
H -4.549 3.976 2.556
C -0.568 1.410 2.494
H -1.266 0.957 -0.717
O -4.668 3.042 2.360
C 0.633 -0.460 1.273
C -2.204 4.400 1.484
C 0.908 -1.418 -0.915
C -2.847 2.412 -0.012
C 0.252 -2.563 -0.440
N -0.170 -2.681 0.802
H -1.294 0.703 2.903
C 3.428 -2.982 -4.610
H 1.590 0.526 -0.403
H -1.502 4.806 0.730

Structure: O=C[C@@]1(CO)CC[C@@H]1CCc1cnc(O)c(Oc2ccccc2)c1

45
C19H21NO4
C 0.474 2.085 -1.698
H -1.607 -1.211 3.126
H -0.954 -2.628 -0.918
C 1.434 0.808 4.391
C -0.793 -0.048 4.748
C -0.736 -0.093 -2.109
C 0.307 0.675 5.195
C 1.448 0.203 3.143
C -1.586 -1.577 -3.424
H 0.291 1.143 6.169
H -2.782 -1.021 0.462
O -1.921 -1.450 0.406
H 4.384 -0.696 1.832
H 0.119 -0.599 -1.656
C 2.533 0.538 1.059
H -1.669 -0.144 5.373
O 2.621 0.314 2.411
O 4.588 -0.660 0.891
C 1.537 1.248 0.432
O -4.057 -0.355 -1.110
H -2.713 -2.799 -0.960
C -1.948 -1.078 -1.997
C -0.762 -0.645 3.491
H 2.298 1.368 4.717
C 3.595 0.026 0.291
C -0.842 1.313 -1.557
C 0.361 -0.528 2.681
H 0.712 1.647 1.008
H -1.277 0.470 -4.158
H -1.636 1.862 -2.071
H -0.982 -2.481 -3.365
N 3.672 0.185 -1.009
H 2.770 0.954 -2.690
C 1.596 1.412 -0.957
H 0.742 2.168 -2.754
H 0.241 -0.443 -4.120
C 2.682 0.860 -1.614
H 0.371 -0.989 1.705
H -3.447 0.278 -2.912
H 0.334 3.102 -1.327
H -1.123 1.261 -0.502
C -0.725 -0.314 -3.637
C -1.894 -2.080 -0.864
C -3.245 -0.330 -2.011
H -2.412 -1.750 -4.113

Structure: O=C[C@@]1(CO)CC[C@H]1CCc1cnc(O)c(Oc2ccccc2)c1

21
C11H7FO2
H 2.622 -1.404 -1.117
H -1.165 3.063 -0.764
C -0.231 -0.090 0.210
H 0.862 2.418 -1.860
H 1.878 -3.913 0.704
C -2.246 1.859 0.621
O 0.067 -2.810 1.374
H -3.035 2.571 0.808
H -1.377 -1.274 1.632
C -1.215 2.118 -0.240
C 0.826 -1.022 -0.053
C 0.873 -2.357 0.597
H 2.664 0.778 -2.276
O 1.956 -3.077 0.227
C 0.862 1.458 -1.361
C 1.860 0.551 -1.592
C 1.836 -0.690 -0.933
C -2.261 0.619 1.274
C -1.307 -0.341 1.099
C -0.193 1.163 -0.466
F -3.278 0.379 2.116

Structure: O=C(O)c1cccc2ccc(F)cc12

26
C10H13ClO2
C 0.478 -0.151 1.851
C 0.551 -0.457 0.379
C 0.596 -0.987 -2.393
C 0.638 -1.284 -3.866
O -2.379 2.299 1.884
H 1.856 1.177 -0.093
Cl 0.169 3.001 1.860
C -0.151 -1.782 -1.523
H 1.421 -2.009 -4.094
H -0.230 1.316 3.878
H 1.903 0.708 -2.509
H -0.723 -2.611 -1.919
H 1.296 0.510 2.140
H 0.567 -1.067 2.437
H -0.308 -1.701 -4.208
C 1.296 0.339 -0.488
C 1.318 0.075 -1.854
H -1.665 -0.181 1.991
H -0.755 -2.157 0.497
O -0.951 0.726 3.631
H -2.443 2.166 2.839
H -1.150 1.682 0.422
C -0.845 0.498 2.236
C -0.172 -1.523 -0.159
C -1.163 1.795 1.501
H 0.843 -0.383 -4.440

Structure: Cc1ccc(C[C@@H](O)[C@@H](O)Cl)cc1